**Geometry, computed (isolated molecules, Å, at the energy minimum)**

21
C10H8N2O
N -1.354 -1.559 0.609
H -0.268 -1.222 -1.540
H -1.075 0.231 1.677
C 2.323 2.249 -3.072
H 0.235 -0.905 1.794
O -1.591 -1.271 3.550
C -2.245 -2.040 2.885
C 0.217 0.210 -0.030
C 1.579 2.078 -0.743
H 0.855 1.812 1.249
C -2.102 -2.212 1.404
C 0.255 -0.304 -1.323
H -3.011 -2.684 3.350
H 0.976 -0.035 -3.329
N 2.897 2.810 -3.907
H -2.724 -2.993 0.972
C 0.884 1.404 0.247
H 2.090 3.005 -0.527
C 1.611 1.556 -2.038
C 0.948 0.363 -2.325
C -0.499 -0.492 1.097

Structure: N#Cc1ccc(C/N=C\C=O)cc1

21
C9H7N3O2
N -4.554 3.234 -0.264
H -1.286 3.310 0.924
H 0.790 1.972 0.997
C 1.274 -0.432 -0.081
C -1.158 -0.168 -0.761
H 1.795 -0.233 0.855
H -1.122 -1.144 -1.220
N 3.199 -2.547 0.673
C -0.028 0.329 -0.117
O 3.781 -1.488 0.498
C -2.328 0.579 -0.803
H -3.207 0.195 -1.299
C -3.581 2.608 -0.235
N 1.058 -1.852 -0.291
O 3.593 -3.488 1.343
C -1.244 2.339 0.452
C 1.866 -2.749 0.021
C -2.373 1.835 -0.197
H 1.677 -3.807 -0.105
C -0.083 1.584 0.488
H 1.931 -0.077 -0.878

Structure: N#Cc1ccc(C/N=C\[N+](=O)[O-])cc1